Bonds broken and formed (computed, gas phase, 298.15 K, bond dissociation enthalpies in kcal/mol, ±0.5 kcal/mol):

Cc1cocc1CO + methane, C -> Cc1cocc1C(C)O + hydrogen, [H][H]; broken C-H in Cc1cocc1CO 85.7, C-H in methane, C 104.7; formed C-C in Cc1cocc1C(C)O 77.2, H-H in hydrogen, [H][H] 104.1; ΔH 190.4 - 181.3 = 9.1 kcal/mol

Cc1cocc1N(C)C + hydrogen fluoride, F -> fluoromethane, CF + CN(C)c1ccoc1; broken C-C in Cc1cocc1N(C)C 109.5, F-H in hydrogen fluoride, F 136.3; formed C-F in fluoromethane, CF 110.3, C-H in CN(C)c1ccoc1 119.5; ΔH 245.8 - 229.8 = 16.0 kcal/mol

Clc1ccoc1 + chlorine, ClCl -> hydrogen chloride, Cl + Clc1coc(Cl)c1; broken H-C in Clc1ccoc1 120.0, Cl-Cl in chlorine, ClCl 57.8; formed H-Cl in hydrogen chloride, Cl 103.0, C-Cl in Clc1coc(Cl)c1 100.8; ΔH 177.8 - 203.8 = -26.0 kcal/mol

Clc1cocc1-c1ccccc1 + hydrogen sulfide, S -> Sc1cocc1-c1ccccc1 + hydrogen chloride, Cl; broken C-Cl in Clc1cocc1-c1ccccc1 100.2, S-H in hydrogen sulfide, S 90.9; formed C-S in Sc1cocc1-c1ccccc1 93.6, Cl-H in hydrogen chloride, Cl 103.0; ΔH 191.1 - 196.6 = -5.5 kcal/mol